**Electron affinities of radicals, calculated (gas phase, 298.15 K, ±0.02 eV)**

radical,anion,electron affinity (eV)
CC(=O)NNC(=O)[N]N,CC(=O)NNC(=O)[N-]N,1.989
CC(=O)N[N]C(N)=O,CC(=O)N[N-]C(N)=O,2.283
[CH2]C(=O)NNC(N)=O,[CH2-]C(=O)NNC(N)=O,2.292
[CH2]C(=O)NNC(=O)N[Si](C)(C)C,[CH2-]C(=O)NNC(=O)N[Si](C)(C)C,2.343
[CH2]C(=O)NNC(=O)NN,[CH2-]C(=O)NNC(=O)NN,2.354
[CH2]C(=O)NNC(=O)NS,[CH2-]C(=O)NNC(=O)NS,2.368
CC(=O)N[N]C(=O)N[Si](C)(C)C,CC(=O)N[N-]C(=O)N[Si](C)(C)C,2.386
CC(=O)N[N]C(=O)NN,CC(=O)N[N-]C(=O)NN,2.386
[CH2]C(=O)NC(=O)NCO,[CH2-]C(=O)NC(=O)NCO,2.496
CC(=O)[N]NC(N)=O,CC(=O)[N-]NC(N)=O,2.500
[CH2]C(=O)NNC(=O)NS(C)(=O)=O,[CH2-]C(=O)NNC(=O)NS(C)(=O)=O,2.519
CC(=O)N[N]C(=O)NS,CC(=O)N[N-]C(=O)NS,2.558
CC(=O)NNC(=O)N[S],CC(=O)NNC(=O)N[S-],2.564
CC(=O)[N]NC(=O)N[Si](C)(C)C,CC(=O)[N-]NC(=O)N[Si](C)(C)C,2.574
CC(=O)[N]NC(=O)NS,CC(=O)[N-]NC(=O)NS,2.580
CC(=O)[N]NC(=O)NN,CC(=O)[N-]NC(=O)NN,2.590
CC(=O)NNC(=O)[N]S,CC(=O)NNC(=O)[N-]S,2.611
[CH2]C(=O)NNC(=O)NC(F)(F)F,[CH2-]C(=O)NNC(=O)NC(F)(F)F,2.688
CC(=O)N[N]C(=O)NC(F)(F)F,CC(=O)N[N-]C(=O)NC(F)(F)F,2.846
[CH2]S(=O)(=O)NC(=O)NNC(C)=O,[CH2-]S(=O)(=O)NC(=O)NNC(C)=O,2.962
CC(=O)[N]NC(=O)NC(F)(F)F,CC(=O)[N-]NC(=O)NC(F)(F)F,2.992
[CH2]C(=O)NC(=O)N[N+](=O)[O-],[CH2-]C(=O)NC(=O)N[N+](=O)[O-],3.013
CC(=O)NC(=O)NC[O],CC(=O)NC(=O)NC[O-],3.016
CC(=O)N[N]C(=O)NS(C)(=O)=O,CC(=O)N[N-]C(=O)NS(C)(=O)=O,3.049
CC(=O)[N]NC(=O)NS(C)(=O)=O,CC(=O)[N-]NC(=O)NS(C)(=O)=O,3.102
CC(=O)NNC([NH])=O,CC(=O)NNC([NH-])=O,3.135
CC(=O)NC(=O)[N]CO,CC(=O)NC(=O)[N-]CO,3.411
CC(=O)NNC(=O)[N][Si](C)(C)C,CC(=O)NNC(=O)[N-][Si](C)(C)C,3.431
CC(=O)[N]C(=O)NCO,CC(=O)[N-]C(=O)NCO,3.794
CC(=O)NNC(=O)[N]C(F)(F)F,CC(=O)NNC(=O)[N-]C(F)(F)F,3.944
CC(=O)NNC(=O)[N]S(C)(=O)=O,CC(=O)NNC(=O)[N-]S(C)(=O)=O,4.100
CC(=O)[N]C(=O)N[N+](=O)[O-],CC(=O)[N-]C(=O)N[N+](=O)[O-],4.357